Calculated bond strengths (isolated molecules, 298.15 K, ±3 kJ/mol):

**O=C(CC(O)(O)C1CC1)C1CCCC2CCCNC21**

{"bond": "O-H", "radicals_formed": "[O]C(O)(CC(=O)C1CCCC2CCCNC21)C1CC1 + [H]", "bond_dissociation_enthalpy_kj_per_mol": 465}
{"bond": "C-H", "radicals_formed": "O=C(CC(O)(O)C1[CH]C1)C1CCCC2CCCNC21 + [H]", "bond_dissociation_enthalpy_kj_per_mol": 456}
{"bond": "C-H", "radicals_formed": "O=C(CC(O)(O)[C]1CC1)C1CCCC2CCCNC21 + [H]", "bond_dissociation_enthalpy_kj_per_mol": 455}
{"bond": "C-O", "radicals_formed": "O=C(C[C](O)C1CC1)C1CCCC2CCCNC21 + [OH]", "bond_dissociation_enthalpy_kj_per_mol": 426}
{"bond": "C-H", "radicals_formed": "O=C(CC(O)(O)C1CC1)C1[CH]CCC2CCCNC21 + [H]", "bond_dissociation_enthalpy_kj_per_mol": 418}
{"bond": "C-H", "radicals_formed": "O=C(CC(O)(O)C1CC1)C1CCCC2C[CH]CNC21 + [H]", "bond_dissociation_enthalpy_kj_per_mol": 416}
{"bond": "C-H", "radicals_formed": "O=C(CC(O)(O)C1CC1)C1CC[CH]C2CCCNC21 + [H]", "bond_dissociation_enthalpy_kj_per_mol": 416}
{"bond": "C-H", "radicals_formed": "O=C(CC(O)(O)C1CC1)C1CCCC2[CH]CCNC21 + [H]", "bond_dissociation_enthalpy_kj_per_mol": 415}
{"bond": "C-H", "radicals_formed": "O=C(CC(O)(O)C1CC1)C1C[CH]CC2CCCNC21 + [H]", "bond_dissociation_enthalpy_kj_per_mol": 415}
{"bond": "C-C", "radicals_formed": "O=C(C[C](O)O)C1CCCC2CCCNC21 + [CH]1CC1", "bond_dissociation_enthalpy_kj_per_mol": 413}
{"bond": "C-H", "radicals_formed": "O=C(CC(O)(O)C1CC1)C1CCC[C]2CCCNC21 + [H]", "bond_dissociation_enthalpy_kj_per_mol": 411}
{"bond": "C-H", "radicals_formed": "O=C([CH]C(O)(O)C1CC1)C1CCCC2CCCNC21 + [H]", "bond_dissociation_enthalpy_kj_per_mol": 405}
{"bond": "C-H", "radicals_formed": "O=C(CC(O)(O)C1CC1)[C]1CCCC2CCCNC12 + [H]", "bond_dissociation_enthalpy_kj_per_mol": 401}
{"bond": "N-H", "radicals_formed": "O=C(CC(O)(O)C1CC1)C1CCCC2CCC[N]C21 + [H]", "bond_dissociation_enthalpy_kj_per_mol": 397}
{"bond": "C-H", "radicals_formed": "O=C(CC(O)(O)C1CC1)C1CCCC2CC[CH]NC21 + [H]", "bond_dissociation_enthalpy_kj_per_mol": 397}
{"bond": "C-H", "radicals_formed": "O=C(CC(O)(O)C1CC1)C1CCCC2CCCN[C]21 + [H]", "bond_dissociation_enthalpy_kj_per_mol": 390}
{"bond": "C-C", "radicals_formed": "O=[C]C1CCCC2CCCNC12 + [CH2]C(O)(O)C1CC1", "bond_dissociation_enthalpy_kj_per_mol": 373}
{"bond": "C-C", "radicals_formed": "[CH2]C(=O)C1CCCC2CCCNC21 + O[C](O)C1CC1", "bond_dissociation_enthalpy_kj_per_mol": 371}
{"bond": "C-C", "radicals_formed": "O=[C]CC(O)(O)C1CC1 + [CH]1CCCC2CCCNC12", "bond_dissociation_enthalpy_kj_per_mol": 368}

**O=C(CC(O)c1ncn[nH]1)c1ccccc1**

{"bond": "C-H", "radicals_formed": "O=C(CC(O)c1n[c]n[nH]1)c1ccccc1 + [H]", "bond_dissociation_enthalpy_kj_per_mol": 496}
{"bond": "C-H", "radicals_formed": "O=C(CC(O)c1ncn[nH]1)c1cc[c]cc1 + [H]", "bond_dissociation_enthalpy_kj_per_mol": 472}
{"bond": "C-H", "radicals_formed": "O=C(CC(O)c1ncn[nH]1)c1c[c]ccc1 + [H]", "bond_dissociation_enthalpy_kj_per_mol": 472}
{"bond": "C-H", "radicals_formed": "O=C(CC(O)c1ncn[nH]1)c1[c]cccc1 + [H]", "bond_dissociation_enthalpy_kj_per_mol": 469}
{"bond": "N-H", "radicals_formed": "O=C(CC(O)C1=NC=N[N]1)c1ccccc1 + [H]", "bond_dissociation_enthalpy_kj_per_mol": 463}
{"bond": "C-C", "radicals_formed": "O=C(C[CH]O)c1ccccc1 + [c]1ncn[nH]1", "bond_dissociation_enthalpy_kj_per_mol": 461}
{"bond": "O-H", "radicals_formed": "[O]C(CC(=O)c1ccccc1)c1ncn[nH]1 + [H]", "bond_dissociation_enthalpy_kj_per_mol": 460}
{"bond": "C-C", "radicals_formed": "O=[C]CC(O)c1ncn[nH]1 + [c]1ccccc1", "bond_dissociation_enthalpy_kj_per_mol": 421}
{"bond": "C-H", "radicals_formed": "O=C([CH]C(O)c1ncn[nH]1)c1ccccc1 + [H]", "bond_dissociation_enthalpy_kj_per_mol": 395}
{"bond": "C-C", "radicals_formed": "O=[C]c1ccccc1 + [CH2]C(O)c1ncn[nH]1", "bond_dissociation_enthalpy_kj_per_mol": 375}
{"bond": "C-O", "radicals_formed": "O=C(C[CH]c1ncn[nH]1)c1ccccc1 + [OH]", "bond_dissociation_enthalpy_kj_per_mol": 367}
{"bond": "C-H", "radicals_formed": "O=C(C[C](O)c1ncn[nH]1)c1ccccc1 + [H]", "bond_dissociation_enthalpy_kj_per_mol": 350}
{"bond": "C-C", "radicals_formed": "[CH2]C(=O)c1ccccc1 + O[CH]c1ncn[nH]1", "bond_dissociation_enthalpy_kj_per_mol": 311}

**O=C(CC1CCC2CCC2C1)c1ccnnn1**

{"bond": "C-H", "radicals_formed": "O=C(CC1CCC2CCC2C1)c1[c]cnnn1 + [H]", "bond_dissociation_enthalpy_kj_per_mol": 476}
{"bond": "C-H", "radicals_formed": "O=C(CC1CCC2CCC2C1)c1c[c]nnn1 + [H]", "bond_dissociation_enthalpy_kj_per_mol": 452}
{"bond": "C-H", "radicals_formed": "O=C(CC1CCC2C[CH]C2C1)c1ccnnn1 + [H]", "bond_dissociation_enthalpy_kj_per_mol": 425}
{"bond": "C-H", "radicals_formed": "O=C(CC1CCC2[CH]CC2C1)c1ccnnn1 + [H]", "bond_dissociation_enthalpy_kj_per_mol": 422}
{"bond": "C-H", "radicals_formed": "O=C(CC1[CH]CC2CCC2C1)c1ccnnn1 + [H]", "bond_dissociation_enthalpy_kj_per_mol": 414}
{"bond": "C-H", "radicals_formed": "O=C(CC1CC[C]2CCC2C1)c1ccnnn1 + [H]", "bond_dissociation_enthalpy_kj_per_mol": 411}
{"bond": "C-H", "radicals_formed": "O=C(CC1CCC2CC[C]2C1)c1ccnnn1 + [H]", "bond_dissociation_enthalpy_kj_per_mol": 411}
{"bond": "C-H", "radicals_formed": "O=C(CC1[CH]C2CCC2CC1)c1ccnnn1 + [H]", "bond_dissociation_enthalpy_kj_per_mol": 408}
{"bond": "C-H", "radicals_formed": "O=C(CC1C[CH]C2CCC2C1)c1ccnnn1 + [H]", "bond_dissociation_enthalpy_kj_per_mol": 406}
{"bond": "C-H", "radicals_formed": "O=C(C[C]1CCC2CCC2C1)c1ccnnn1 + [H]", "bond_dissociation_enthalpy_kj_per_mol": 404}
{"bond": "C-C", "radicals_formed": "O=[C]CC1CCC2CCC2C1 + [c]1ccnnn1", "bond_dissociation_enthalpy_kj_per_mol": 387}
{"bond": "C-C", "radicals_formed": "O=[C]c1ccnnn1 + [CH2]C1CCC2CCC2C1", "bond_dissociation_enthalpy_kj_per_mol": 380}
{"bond": "C-H", "radicals_formed": "O=C([CH]C1CCC2CCC2C1)c1ccnnn1 + [H]", "bond_dissociation_enthalpy_kj_per_mol": 375}
{"bond": "C-C", "radicals_formed": "[CH2]C(=O)c1ccnnn1 + [CH]1CCC2CCC2C1", "bond_dissociation_enthalpy_kj_per_mol": 345}

**O=C(CC1CCC2CCCCC2C1)C1CCCCC1**

{"bond": "C-H", "radicals_formed": "O=C(CC1CCC2CCCCC2C1)C1[CH]CCCC1 + [H]", "bond_dissociation_enthalpy_kj_per_mol": 434}
{"bond": "C-H", "radicals_formed": "O=C(CC1CCC2CCC[CH]C2C1)C1CCCCC1 + [H]", "bond_dissociation_enthalpy_kj_per_mol": 433}
{"bond": "C-H", "radicals_formed": "O=C(CC1[CH]CC2CCCCC2C1)C1CCCCC1 + [H]", "bond_dissociation_enthalpy_kj_per_mol": 433}
{"bond": "C-H", "radicals_formed": "O=C(CC1CCC2[CH]CCCC2C1)C1CCCCC1 + [H]", "bond_dissociation_enthalpy_kj_per_mol": 433}
{"bond": "C-H", "radicals_formed": "O=C(CC1CCC2CCCCC2C1)C1CC[CH]CC1 + [H]", "bond_dissociation_enthalpy_kj_per_mol": 432}
{"bond": "C-H", "radicals_formed": "O=C(CC1CCC2CC[CH]CC2C1)C1CCCCC1 + [H]", "bond_dissociation_enthalpy_kj_per_mol": 431}
{"bond": "C-H", "radicals_formed": "O=C(CC1CCC2C[CH]CCC2C1)C1CCCCC1 + [H]", "bond_dissociation_enthalpy_kj_per_mol": 431}
{"bond": "C-H", "radicals_formed": "O=C(CC1CCC2CCCCC2C1)C1C[CH]CCC1 + [H]", "bond_dissociation_enthalpy_kj_per_mol": 431}
{"bond": "C-H", "radicals_formed": "O=C(CC1[CH]C2CCCCC2CC1)C1CCCCC1 + [H]", "bond_dissociation_enthalpy_kj_per_mol": 428}
{"bond": "C-H", "radicals_formed": "O=C(CC1CC[C]2CCCCC2C1)C1CCCCC1 + [H]", "bond_dissociation_enthalpy_kj_per_mol": 426}
{"bond": "C-H", "radicals_formed": "O=C(CC1CCC2CCCC[C]2C1)C1CCCCC1 + [H]", "bond_dissociation_enthalpy_kj_per_mol": 423}
{"bond": "C-H", "radicals_formed": "O=C(CC1C[CH]C2CCCCC2C1)C1CCCCC1 + [H]", "bond_dissociation_enthalpy_kj_per_mol": 421}
{"bond": "C-H", "radicals_formed": "O=C(C[C]1CCC2CCCCC2C1)C1CCCCC1 + [H]", "bond_dissociation_enthalpy_kj_per_mol": 407}
{"bond": "C-H", "radicals_formed": "O=C([CH]C1CCC2CCCCC2C1)C1CCCCC1 + [H]", "bond_dissociation_enthalpy_kj_per_mol": 395}
{"bond": "C-H", "radicals_formed": "O=C(CC1CCC2CCCCC2C1)[C]1CCCCC1 + [H]", "bond_dissociation_enthalpy_kj_per_mol": 378}
{"bond": "C-C", "radicals_formed": "O=[C]C1CCCCC1 + [CH2]C1CCC2CCCCC2C1", "bond_dissociation_enthalpy_kj_per_mol": 353}
{"bond": "C-C", "radicals_formed": "[CH2]C(=O)C1CCCCC1 + [CH]1CCC2CCCCC2C1", "bond_dissociation_enthalpy_kj_per_mol": 351}
{"bond": "C-C", "radicals_formed": "O=[C]CC1CCC2CCCCC2C1 + [CH]1CCCCC1", "bond_dissociation_enthalpy_kj_per_mol": 347}